## Computed geometry and vibrations (gas phase, Å, at the energy minimum)

### CC(=O)CCOC(=N)C[SiH3], C6H13NO2Si

Harmonic vibrations (cm^-1): 35, 45, 58, 61, 129, 143, 145, 173, 212, 343, 367, 417, 456, 518, 523, 537, 577, 612, 689, 761, 795, 806, 847, 874, 902, 940, 945, 958, 967, 972, 1041, 1069, 1108, 1114, 1150, 1197, 1217, 1268, 1294, 1366, 1375, 1395, 1427, 1451, 1468, 1475, 1489, 1501, 1704, 1772, 2252, 2272, 2280, 3041, 3044, 3058, 3085, 3114, 3119, 3136, 3148, 3162, 3534
Zero-point energy: 115.7 kcal/mol
Entropy at 298.15 K (vibrations below 60 cm^-1 counted as 60): 466.5 J/(mol K)
Rotational constants (GHz): 1.396, 0.869, 0.656

23
CC(=O)CCOC(=N)C[SiH3] C6H13NO2Si
H -1.530 1.834 -1.840
C 0.634 -1.812 -0.512
H 1.333 -1.510 1.520
N 1.988 0.933 -1.134
C -0.862 -1.765 -0.274
H 0.835 -1.412 -1.502
H 0.439 2.708 1.096
Si -1.430 2.261 -0.434
H -2.084 1.280 0.447
H 0.824 3.267 -0.536
H -1.130 -1.306 1.784
H 0.957 -2.856 -0.483
C -1.359 -2.127 1.103
O 0.850 0.265 0.728
C 0.389 2.449 0.037
H -2.433 -2.277 1.075
H 2.456 -0.954 0.257
H 2.110 1.743 -1.730
H -2.080 3.576 -0.268
C 1.166 1.196 -0.203
O -1.624 -1.434 -1.155
H -0.860 -3.019 1.481
C 1.410 -1.041 0.542

### C=CCC(=C)CO/C=C/OC, C9H14O2

Harmonic vibrations (cm^-1): 23, 38, 52, 74, 81, 146, 200, 226, 250, 272, 325, 370, 386, 427, 445, 481, 597, 625, 675, 726, 803, 859, 920, 931, 934, 942, 948, 982, 996, 1016, 1021, 1064, 1121, 1166, 1184, 1214, 1246, 1256, 1296, 1308, 1326, 1330, 1340, 1348, 1392, 1452, 1458, 1478, 1483, 1495, 1501, 1518, 1688, 1704, 1720, 3012, 3030, 3040, 3075, 3090, 3105, 3138, 3142, 3151, 3158, 3185, 3220, 3228, 3238
Zero-point energy: 133.9 kcal/mol
Entropy at 298.15 K (vibrations below 60 cm^-1 counted as 60): 470.9 J/(mol K)
Rotational constants (GHz): 1.883, 0.506, 0.457

25
C=CCC(=C)CO/C=C/OC C9H14O2
O 0.481 0.861 -0.889
C 0.908 -0.638 0.981
H -0.610 0.774 1.479
H 2.224 0.792 0.091
H 1.596 -2.544 0.401
H 1.767 3.180 2.942
H -1.871 -2.017 -2.560
H 0.709 -2.462 2.022
H -0.555 1.306 -3.195
C 1.070 2.516 2.452
H 1.864 0.778 3.305
H 1.912 -0.640 -0.914
H -0.881 -0.732 -0.890
H 0.338 2.958 1.789
C 1.465 0.076 -0.220
O -2.005 -0.106 -3.344
C 1.109 1.200 2.650
C -0.508 0.103 -1.469
H -3.390 -1.562 -3.370
H -3.024 -0.934 -1.744
H -0.279 -0.424 2.734
C -0.976 0.464 -2.666
C 1.076 -1.952 1.141
C 0.183 0.221 1.986
C -2.601 -1.218 -2.711

### C=CCC(=C)CO/C=C\OC, C9H14O2

Harmonic vibrations (cm^-1): 40, 60, 66, 84, 100, 120, 188, 202, 241, 263, 344, 358, 375, 423, 471, 540, 568, 676, 733, 766, 810, 850, 898, 907, 919, 920, 939, 962, 994, 1017, 1025, 1049, 1122, 1131, 1169, 1185, 1231, 1248, 1291, 1309, 1315, 1325, 1354, 1408, 1431, 1444, 1456, 1479, 1479, 1498, 1500, 1513, 1689, 1709, 1734, 3012, 3025, 3056, 3077, 3079, 3102, 3140, 3143, 3148, 3150, 3154, 3217, 3235, 3241
Zero-point energy: 134.0 kcal/mol
Entropy at 298.15 K (vibrations below 60 cm^-1 counted as 60): 467.7 J/(mol K)
Rotational constants (GHz): 1.529, 0.732, 0.637

25
C=CCC(=C)CO/C=C\OC C9H14O2
H 0.901 1.395 0.332
H -0.906 -3.458 -1.142
C -1.984 0.292 -0.419
H -2.339 1.219 -0.848
H -0.570 2.364 0.187
C -0.385 -0.989 0.993
H 1.586 -0.476 -3.359
H -1.031 1.950 2.665
C 0.447 -1.969 -1.628
H 1.023 1.996 3.966
C -0.449 -2.537 -0.814
O 1.179 -0.843 -1.360
C 1.219 0.039 -2.468
H 0.705 -0.994 0.957
C 1.042 1.803 2.903
H 0.225 0.446 -2.669
H 0.646 -2.452 -2.578
H 2.007 1.632 2.444
H 1.901 0.844 -2.210
H -0.687 -1.035 2.039
C -0.908 0.274 0.365
C -0.076 1.780 2.180
H -2.524 -0.615 -0.652
O -0.900 -2.179 0.413
C -0.121 1.513 0.702

### NC(=O)C[P@H]c1ccco1, C6H8NO2P

Harmonic vibrations (cm^-1): 30, 52, 71, 102, 178, 254, 305, 409, 426, 457, 516, 556, 606, 654, 664, 708, 754, 798, 828, 868, 884, 893, 898, 921, 958, 1027, 1088, 1097, 1140, 1180, 1193, 1219, 1246, 1372, 1402, 1464, 1508, 1597, 1634, 1767, 2432, 3069, 3133, 3258, 3269, 3289, 3585, 3715
Zero-point energy: 85.0 kcal/mol
Entropy at 298.15 K (vibrations below 60 cm^-1 counted as 60): 418.8 J/(mol K)
Rotational constants (GHz): 1.798, 0.909, 0.765

18
NC(=O)C[P@H]c1ccco1 C6H8NO2P
C -1.451 0.129 1.405
C 1.064 0.482 -2.236
H 0.682 -1.426 -3.198
O 1.243 0.875 -0.945
C 0.846 -0.853 -2.303
H -0.362 0.799 3.103
H 1.124 1.259 -2.975
H -1.322 1.317 -0.263
H -2.559 0.131 -0.284
N -1.914 0.687 0.249
H 0.734 -2.336 -0.608
P 1.351 -0.004 1.612
C 1.128 -0.248 -0.165
C 0.884 -1.329 -0.954
C -0.263 0.825 2.019
O -1.956 -0.856 1.905
H -0.184 1.865 1.703
H 0.954 -1.317 1.936

### O=CC/N=C\CCO, C5H9NO2

Harmonic vibrations (cm^-1): 45, 106, 135, 153, 203, 273, 327, 421, 511, 552, 561, 692, 798, 819, 880, 914, 966, 1006, 1065, 1090, 1098, 1133, 1215, 1242, 1256, 1344, 1356, 1399, 1410, 1425, 1429, 1465, 1495, 1517, 1723, 1780, 2955, 2998, 3013, 3051, 3076, 3087, 3106, 3118, 3749
Zero-point energy: 88.6 kcal/mol
Entropy at 298.15 K (vibrations below 60 cm^-1 counted as 60): 381.2 J/(mol K)
Rotational constants (GHz): 2.848, 1.701, 1.228

17
O=CC/N=C\CCO C5H9NO2
H -1.505 2.065 0.437
H 0.104 -0.197 -1.738
H -2.595 0.087 1.303
H -1.335 0.761 -0.739
C 0.462 1.299 0.349
C 1.497 -1.565 -0.988
C -1.508 0.093 1.287
C 1.143 -0.153 -1.388
H -0.153 -1.302 1.058
H 0.779 1.963 1.152
H -1.162 0.390 2.283
N 1.410 0.778 -0.319
O 1.540 -1.958 0.152
C -1.024 1.104 0.246
O -1.110 -1.222 0.977
H 1.764 0.111 -2.246
H 1.694 -2.253 -1.826

### c1ccc2c(c1)ccn2COc1cnccn1, C13H11N3O

Harmonic vibrations (cm^-1): 20, 38, 61, 89, 144, 198, 220, 243, 313, 364, 428, 430, 467, 506, 541, 552, 578, 594, 605, 638, 648, 727, 751, 760, 770, 774, 780, 844, 856, 858, 875, 896, 941, 946, 980, 984, 1011, 1022, 1029, 1034, 1080, 1095, 1120, 1156, 1172, 1188, 1216, 1233, 1245, 1301, 1315, 1334, 1353, 1365, 1403, 1418, 1438, 1455, 1494, 1501, 1508, 1520, 1562, 1591, 1624, 1632, 1662, 3100, 3164, 3180, 3187, 3188, 3194, 3197, 3207, 3209, 3252, 3274
Zero-point energy: 138.2 kcal/mol
Entropy at 298.15 K (vibrations below 60 cm^-1 counted as 60): 473.1 J/(mol K)
Rotational constants (GHz): 1.097, 0.276, 0.257

28
c1ccc2c(c1)ccn2COc1cnccn1 C13H11N3O
C 1.310 -1.522 -1.649
C 2.012 -2.715 -1.578
N -1.782 1.990 0.552
H 0.372 1.101 -2.312
H 3.505 -2.419 1.474
C 2.077 0.164 1.466
C 1.426 -0.650 -0.568
H 0.687 -1.292 -2.501
C -2.136 1.066 -0.314
H -4.619 1.871 2.350
C -3.376 0.407 -0.255
O -1.313 0.716 -1.325
C -2.686 2.273 1.506
C 2.901 -2.164 0.614
H -3.623 -0.349 -0.988
C 2.800 -3.031 -0.459
H -2.408 3.029 2.227
C -3.906 1.635 1.574
H 2.537 0.276 2.432
N 0.859 0.595 -0.374
C 0.010 1.259 -1.300
N -4.258 0.692 0.683
H 1.947 -3.418 -2.396
H 3.330 -3.973 -0.438
C 1.257 1.070 0.864
H 0.896 2.024 1.204
H -0.023 2.317 -1.059
C 2.204 -0.950 0.569